# Reaction enthalpies from bond strengths, calculated (isolated molecules, 298.15 K, bond dissociation enthalpies in kJ/mol, from a machine-learned potential, ±1.9 kJ/mol)

NC(Br)C(=O)OCO + [H][H] → N + O=C(CBr)OCO: ΔH -45.6 kJ/mol
  broken: N-C in NC(Br)C(=O)OCO 356.0, H-H in [H][H] 435.4
  formed: N-H in N 448.6, C-H in O=C(CBr)OCO 388.4